# Electron affinities of radicals (computed, gas phase, 298.15 K, ±0.019 eV)

{"radical": "ClC1=N[N]CC1", "anion": "ClC1=N[N-]CC1", "electron_affinity_ev": 1.487}
{"radical": "C[N]Cc1nnno1", "anion": "C[N-]Cc1nnno1", "electron_affinity_ev": 1.607}
{"radical": "[O]CCC1=CCCC1", "anion": "[O-]CCC1=CCCC1", "electron_affinity_ev": 1.992}
{"radical": "[CH2]S(=O)CC=O", "anion": "[CH2-]S(=O)CC=O", "electron_affinity_ev": 2.155}
{"radical": "CCc1csc(C[O])n1", "anion": "CCc1csc(C[O-])n1", "electron_affinity_ev": 2.464}
{"radical": "CS(=O)[CH]C=O", "anion": "CS(=O)[CH-]C=O", "electron_affinity_ev": 2.854}